Electron affinities of radicals, calculated (isolated molecules, 298.15 K, from a machine-learned potential, ±2 kJ/mol):

radical,anion,electron affinity (kJ/mol)
[CH2]S(=O)(=O)NCCO,[CH2-]S(=O)(=O)NCCO,238.2
CS(=O)(=O)[N]CCO,CS(=O)(=O)[N-]CCO,308.1
[CH2]S(=O)(=O)NCN,[CH2-]S(=O)(=O)NCN,226.3
CS(=O)(=O)[N]CN,CS(=O)(=O)[N-]CN,297.0
[CH2]S(=O)(=O)NCS,[CH2-]S(=O)(=O)NCS,239.5
CS(=O)(=O)[N]CS,CS(=O)(=O)[N-]CS,311.4
CS(=O)(=O)NC[S],CS(=O)(=O)NC[S-],282.1
CSC[N]S(=O)(=O)CF,CSC[N-]S(=O)(=O)CF,342.0
CSCNS(=O)(=O)[CH]F,CSCNS(=O)(=O)[CH-]F,215.9
CSC[N]S(=O)(=O)CN,CSC[N-]S(=O)(=O)CN,321.5
CSCNS(=O)(=O)[CH]N,CSCNS(=O)(=O)[CH-]N,164.2
CSCNS(=O)(=O)C[NH],CSCNS(=O)(=O)C[NH-],228.2
CSC[N]S(=O)(=O)CO,CSC[N-]S(=O)(=O)CO,335.2
CSCNS(=O)(=O)[CH]O,CSCNS(=O)(=O)[CH-]O,176.4
CSCNS(=O)(=O)C[O],CSCNS(=O)(=O)C[O-],329.7